Deprotonation enthalpies, computed (isolated molecules, 298.15 K, from a machine-learned potential, ±0.5 kcal/mol)

**C#CN1CCN(S)CC1**

ion formed: atom; deprotonation enthalpy (kcal/mol)
C#CN1CCN([S-])CC1: S; 347.8
[C-]#CN1CCN(S)CC1: C; 377.1

**C#CN1CCN(SC)CC1**

[C-]#CN1CCN(SC)CC1: C; 378.6

**C=CN1CCN(C(=O)O)CC1**

C=CN1CCN(C(=O)[O-])CC1: O; 340.7

**C=CN1CCN(C(C)=O)CC1**

C=CN1CCN(C([CH2-])=O)CC1: C; 370.9